# Effects of one substituent, calculated (isolated molecules, 298.15 K, ±0.6 kcal/mol)

## Bond dissociation enthalpy

| substituent | molecule | product | bond dissociation enthalpy (kcal/mol) |
| --- | --- | --- | --- |
| cyano | CSCC(O)CC#N | CSC[CH]O + [CH2]C#N | 79.2 |
| mercapto | CSCC(O)CS | CSC[CH]O + [CH2]S | 79.8 |
| acetyl | CSCC(O)CC(C)=O | CSC[CH]O + [CH2]C(C)=O | 80.8 |
| methoxy | COCC(O)CSC | [CH2]OC + CSC[CH]O | 82.2 |
| methoxycarbonyl | COC(=O)CC(O)CSC | [CH2]C(=O)OC + CSC[CH]O | 82.6 |
| nitro | CSCC(O)C[N+](=O)[O-] | CSC[CH]O + [CH2][N+](=O)[O-] | 85.3 |
| bromo | CSCC(O)CBr | CSC[CH]O + [CH2]Br | 85.3 |
| ethyl | CCCC(O)CSC | [CH2]CC + CSC[CH]O | 85.3 |
| fluoro | CSCC(O)CF | CSC[CH]O + [CH2]F | 86.8 |
| benzyl | CSCC(O)CCc1ccccc1 | CSC[CH]O + [CH2]Cc1ccccc1 | 87.1 |
| phosphono | CSCC(O)CP(=O)(O)O | CSC[CH]O + [CH2]P(=O)(O)O | 88.8 |
| phosphonooxy | CSCC(O)COP(=O)(O)O | CSC[CH]O + [CH2]OP(=O)(O)O | 89.0 |

## Exchange of chlorine for hydroxyl with O

| substituent | molecule | product | reaction enthalpy (kcal/mol) |
| --- | --- | --- | --- |
| trifluoromethyl | C=CCC(Cl)CCC(F)(F)F | C=CCC(O)CCC(F)(F)F + Cl | 4.1 |
| acetyl | C=CCC(Cl)CCC(C)=O | C=CCC(O)CCC(C)=O + Cl | 4.1 |
| H | C=CCC(Cl)CC | C=CCC(O)CC + Cl | 4.2 |
| methyl | C=CCC(Cl)CCC | C=CCC(O)CCC + Cl | 4.2 |
| phenyl | C=CCC(Cl)CCc1ccccc1 | C=CCC(O)CCc1ccccc1 + Cl | 4.2 |
| benzyl | C=CCC(Cl)CCCc1ccccc1 | C=CCC(O)CCCc1ccccc1 + Cl | 5.5 |
| 4-aminophenyl | C=CCC(Cl)CCc1ccc(N)cc1 | C=CCC(O)CCc1ccc(N)cc1 + Cl | 6.2 |